**Calculated conformers (isolated molecules, atoms numbered as in the SMILES, hydrogens last, ±0.1 kcal/mol)**

C1CS[C@@H]2C[C@@H]3CNC[C@H]3C[C@@H]2C1

conformer: shape, relative energy (kcal/mol)
1: C5 on C4 axial; C11 on C12 equatorial; S3 on C4 equatorial; C7 on C6 equatorial; C9 on C10 equatorial; C13 on C12 axial, 0.00
2: differs in other angles, 4.74
3: differs in other angles, 4.85

C#CN1C[C@@H](S)CC1=O

1: C4-C5-S6-H14 64°, 0.00
2: C4-C5-S6-H14 59°, 0.08
3: C4-C5-S6-H14 -172°, 0.43
4: C4-C5-S6-H14 -63°, 0.63
5: C4-C5-S6-H14 172°, 0.72

N#C[C@@](N)(C[SiH3])c1ccc(C(F)(F)F)cc1

1: C2-C3-N4-H17 -57°; C2-C3-C5-Si6 68°; C2-C3-C7-C8 -18°; C9-C10-C11-F12 97°, 0.00
2: C2-C3-N4-H17 -56°; C2-C3-C5-Si6 173°; C2-C3-C7-C8 146°; C9-C10-C11-F12 153°, 0.57
3: C2-C3-N4-H17 -59°; C2-C3-C5-Si6 -57°; C2-C3-C7-C8 159°; C9-C10-C11-F12 88°, 0.70
4: C2-C3-N4-H17 -68°; C2-C3-C5-Si6 66°; C2-C3-C7-C8 -9°; C9-C10-C11-F12 153°, 2.84
5: C2-C3-N4-H17 -178°; C2-C3-C5-Si6 -67°; C2-C3-C7-C8 -134°; C9-C10-C11-F12 155°, 3.54

CC(=O)OC/C(=N/O)c1ccncc1

1: C1-C2-O4-C5 -177°; C2-O4-C5-C6 118°; O4-C5-C6-N7 124°; C6-N7-O8-H20 -177°; C5-C6-C9-C10 -40°, 0.00
2: C1-C2-O4-C5 -179°; C2-O4-C5-C6 169°; O4-C5-C6-N7 122°; C6-N7-O8-H20 -177°; C5-C6-C9-C10 -43°, 0.73
3: C1-C2-O4-C5 -176°; C2-O4-C5-C6 71°; O4-C5-C6-N7 30°; C6-N7-O8-H20 176°; C5-C6-C9-C10 56°, 1.26
4: C1-C2-O4-C5 -179°; C2-O4-C5-C6 174°; O4-C5-C6-N7 117°; C6-N7-O8-H20 179°; C5-C6-C9-C10 64°, 1.29